# Conformers (calculated, isolated molecules, atoms numbered as in the SMILES, hydrogens last, from a machine-learned potential, ±0.4 kJ/mol)

## CC(C)(C)CNC(=O)c1cccc(O)c1

| conformer | shape | ΔE (kJ/mol) |
| --- | --- | --- |
| 1 | C1-C2-C5-N6 -61°; C2-C5-N6-C7 -103°; C5-N6-C7-O8 0°; N6-C7-C9-C10 -23°; C12-C13-O14-H31 -179° | 0.0 |
| 2 | C1-C2-C5-N6 -180°; C2-C5-N6-C7 -100°; C5-N6-C7-O8 0°; N6-C7-C9-C10 23°; C12-C13-O14-H31 179° | 0.3 |
| 3 | C1-C2-C5-N6 60°; C2-C5-N6-C7 -104°; C5-N6-C7-O8 0°; N6-C7-C9-C10 -26°; C12-C13-O14-H31 -1° | 3.7 |
| 4 | C1-C2-C5-N6 61°; C2-C5-N6-C7 -99°; C5-N6-C7-O8 -1°; N6-C7-C9-C10 26°; C12-C13-O14-H31 1° | 4.0 |

## CC(C)(C)c1cccc(C(=O)NCBr)c1

| conformer | shape | ΔE (kJ/mol) |
| --- | --- | --- |
| 1 | C1-C2-C5-C6 0°; C8-C9-C10-O11 -158°; C9-C10-N12-C13 173°; C10-N12-C13-Br14 -85° | 0.0 |
| 2 | C1-C2-C5-C6 179°; C8-C9-C10-O11 -158°; C9-C10-N12-C13 173°; C10-N12-C13-Br14 -84° | 0.1 |
| 3 | C1-C2-C5-C6 -180°; C8-C9-C10-O11 -21°; C9-C10-N12-C13 -173°; C10-N12-C13-Br14 86° | 1.1 |
| 4 | C1-C2-C5-C6 -119°; C8-C9-C10-O11 -154°; C9-C10-N12-C13 -170°; C10-N12-C13-Br14 93° | 1.4 |
| 5 | C1-C2-C5-C6 0°; C8-C9-C10-O11 -22°; C9-C10-N12-C13 -173°; C10-N12-C13-Br14 86° | 1.4 |

## CC(C)(C)c1cccc(C(=O)NCC#N)c1

| conformer | shape | ΔE (kJ/mol) |
| --- | --- | --- |
| 1 | C1-C2-C5-C6 0°; C8-C9-C10-O11 -156°; C9-C10-N12-C13 173°; C10-N12-C13-C14 -86° | 0.0 |
| 2 | C1-C2-C5-C6 -180°; C8-C9-C10-O11 -156°; C9-C10-N12-C13 175°; C10-N12-C13-C14 176° | 0.5 |
| 3 | C1-C2-C5-C6 0°; C8-C9-C10-O11 -159°; C9-C10-N12-C13 -178°; C10-N12-C13-C14 121° | 0.6 |
| 4 | C1-C2-C5-C6 179°; C8-C9-C10-O11 22°; C9-C10-N12-C13 173°; C10-N12-C13-C14 -89° | 1.1 |
| 5 | C1-C2-C5-C6 -3°; C8-C9-C10-O11 -24°; C9-C10-N12-C13 -175°; C10-N12-C13-C14 -175° | 1.4 |

## CC(C)(C)c1cccc(C(=O)NCC=O)c1

| conformer | shape | ΔE (kJ/mol) |
| --- | --- | --- |
| 1 | C1-C2-C5-C6 0°; C8-C9-C10-O11 -162°; C9-C10-N12-C13 178°; C10-N12-C13-C14 -172°; N12-C13-C14-O15 2° | 0.0 |
| 2 | C1-C2-C5-C6 -179°; C8-C9-C10-O11 161°; C9-C10-N12-C13 -176°; C10-N12-C13-C14 169°; N12-C13-C14-O15 -2° | 0.2 |
| 3 | C1-C2-C5-C6 -179°; C8-C9-C10-O11 18°; C9-C10-N12-C13 176°; C10-N12-C13-C14 -168°; N12-C13-C14-O15 2° | 0.8 |
| 4 | C1-C2-C5-C6 -118°; C8-C9-C10-O11 19°; C9-C10-N12-C13 178°; C10-N12-C13-C14 -172°; N12-C13-C14-O15 1° | 0.9 |